**Effects of one substituent, calculated (isolated molecules, 298.15 K, ±0.6 kcal/mol)**

Bond dissociation enthalpy:

substituent	molecule	product	bond dissociation enthalpy (kcal/mol)
dimethylamino	CC(=O)NCOC(=O)CN(C)C	CC(=O)NC[O] + CN(C)C[C]=O	98.1
bromo	CC(=O)NCOC(=O)CBr	CC(=O)NC[O] + O=[C]CBr	98.7
chloro	CC(=O)NCOC(=O)CCl	CC(=O)NC[O] + O=[C]CCl	99.3
amino	CC(=O)NCOC(=O)CN	CC(=O)NC[O] + NC[C]=O	99.4
methoxy	COCC(=O)OCNC(C)=O	COC[C]=O + CC(=O)NC[O]	99.9
methylthio	CSCC(=O)OCNC(C)=O	CSC[C]=O + CC(=O)NC[O]	100.3
fluoro	CC(=O)NCOC(=O)CF	CC(=O)NC[O] + O=[C]CF	100.4
mercapto	CC(=O)NCOC(=O)CS	CC(=O)NC[O] + O=[C]CS	100.5
acetyl	CC(=O)CC(=O)OCNC(C)=O	CC(=O)C[C]=O + CC(=O)NC[O]	100.8
tert-butyl	CC(=O)NCOC(=O)CC(C)(C)C	CC(=O)NC[O] + CC(C)(C)C[C]=O	100.8
ethynyl	C#CCC(=O)OCNC(C)=O	C#CC[C]=O + CC(=O)NC[O]	100.8
nitro	CC(=O)NCOC(=O)C[N+](=O)[O-]	CC(=O)NC[O] + O=[C]C[N+](=O)[O-]	100.9
vinyl	C=CCC(=O)OCNC(C)=O	C=CC[C]=O + CC(=O)NC[O]	100.9
H	CC(=O)NCOC(C)=O	CC(=O)NC[O] + C[C]=O	100.9
cyclopropyl	CC(=O)NCOC(=O)CC1CC1	CC(=O)NC[O] + O=[C]CC1CC1	100.9
formyl	CC(=O)NCOC(=O)CC=O	CC(=O)NC[O] + O=[C]CC=O	101.0
methyl	CCC(=O)OCNC(C)=O	CC[C]=O + CC(=O)NC[O]	101.0
ethyl	CCCC(=O)OCNC(C)=O	CCC[C]=O + CC(=O)NC[O]	101.0
trifluoromethyl	CC(=O)NCOC(=O)CC(F)(F)F	CC(=O)NC[O] + O=[C]CC(F)(F)F	101.1
trifluoromethoxy	CC(=O)NCOC(=O)COC(F)(F)F	CC(=O)NC[O] + O=[C]COC(F)(F)F	101.1
isopropyl	CC(=O)NCOC(=O)CC(C)C	CC(=O)NC[O] + CC(C)C[C]=O	101.1
oxiranyl	CC(=O)NCOC(=O)CC1CO1	CC(=O)NC[O] + O=[C]CC1CO1	101.2
aminomethyl	CC(=O)NCOC(=O)CCN	CC(=O)NC[O] + NCC[C]=O	101.4
carbamoyl	CC(=O)NCOC(=O)CC(N)=O	CC(=O)NC[O] + NC(=O)C[C]=O	101.7
cyano	CC(=O)NCOC(=O)CC#N	CC(=O)NC[O] + N#CC[C]=O	101.7
hydroxymethyl	CC(=O)NCOC(=O)CCO	CC(=O)NC[O] + O=[C]CCO	102.0
methoxycarbonyl	COC(=O)CC(=O)OCNC(C)=O	COC(=O)C[C]=O + CC(=O)NC[O]	102.2
carboxy	CC(=O)NCOC(=O)CC(=O)O	CC(=O)NC[O] + O=[C]CC(=O)O	102.2
hydroxy	CC(=O)NCOC(=O)CO	CC(=O)NC[O] + O=[C]CO	102.3
phenyl	CC(=O)NCOC(=O)Cc1ccccc1	CC(=O)NC[O] + O=[C]Cc1ccccc1	102.3
4-fluorophenyl	CC(=O)NCOC(=O)Cc1ccc(F)cc1	CC(=O)NC[O] + O=[C]Cc1ccc(F)cc1	102.4
acetoxy	CC(=O)NCOC(=O)COC(C)=O	CC(=O)NC[O] + CC(=O)OC[C]=O	103.0
benzyl	CC(=O)NCOC(=O)CCc1ccccc1	CC(=O)NC[O] + O=[C]CCc1ccccc1	103.3
acetamido	CC(=O)NCOC(=O)CNC(C)=O	CC(=O)NC[O] + CC(=O)NC[C]=O	104.0
dimethylphosphoryl	CC(=O)NCOC(=O)CP(C)(C)=O	CC(=O)NC[O] + CP(C)(=O)C[C]=O	104.7
methylsulfonyl	CC(=O)NCOC(=O)CS(C)(=O)=O	CC(=O)NC[O] + CS(=O)(=O)C[C]=O	105.3

Deprotonation enthalpy:

substituent	molecule	product	deprotonation enthalpy (kcal/mol)
carbamoyl	CC(=O)NCC(=O)CC(N)=O	CC(=O)N[CH-]C(=O)CC(N)=O	337.6
nitro	CC(=O)NCC(=O)C[N+](=O)[O-]	CC(=O)N[CH-]C(=O)C[N+](=O)[O-]	338.5
methylsulfonyl	CC(=O)NCC(=O)CS(C)(=O)=O	CC(=O)N[CH-]C(=O)CS(C)(=O)=O	339.1
cyano	CC(=O)NCC(=O)CC#N	CC(=O)N[CH-]C(=O)CC#N	339.8
acetamido	CC(=O)NCC(=O)CNC(C)=O	CC(=O)N[CH-]C(=O)CNC(C)=O	342.0
trifluoromethyl	CC(=O)NCC(=O)CC(F)(F)F	CC(=O)N[CH-]C(=O)CC(F)(F)F	342.1
bromo	CC(=O)NCC(=O)CBr	CC(=O)N[CH-]C(=O)CBr	342.4
formyl	CC(=O)NCC(=O)CC=O	CC(=O)N[CH-]C(=O)CC=O	342.5
hydroxymethyl	CC(=O)NCC(=O)CCO	CC(=O)N[CH-]C(=O)CCO	342.7
acetyl	CC(=O)CC(=O)CNC(C)=O	CC(=O)CC(=O)[CH-]NC(C)=O	343.7
chloro	CC(=O)NCC(=O)CCl	CC(=O)N[CH-]C(=O)CCl	344.0
mercapto	CC(=O)NCC(=O)CS	CC(=O)N[CH-]C(=O)CS	344.3
hydroxy	CC(=O)NCC(=O)CO	CC(=O)N[CH-]C(=O)CO	344.9
carboxy	CC(=O)NCC(=O)CC(=O)O	CC(=O)N[CH-]C(=O)CC(=O)O	345.4
fluoro	CC(=O)NCC(=O)CF	CC(=O)N[CH-]C(=O)CF	346.3
methoxycarbonyl	COC(=O)CC(=O)CNC(C)=O	COC(=O)CC(=O)[CH-]NC(C)=O	346.9
acetoxy	CC(=O)NCC(=O)COC(C)=O	CC(=O)N[CH-]C(=O)COC(C)=O	347.0
ethynyl	C#CCC(=O)CNC(C)=O	C#CCC(=O)[CH-]NC(C)=O	348.0
methylthio	CSCC(=O)CNC(C)=O	CSCC(=O)[CH-]NC(C)=O	348.0
benzyl	CC(=O)NCC(=O)CCc1ccccc1	CC(=O)N[CH-]C(=O)CCc1ccccc1	348.7
phenyl	CC(=O)NCC(=O)Cc1ccccc1	CC(=O)N[CH-]C(=O)Cc1ccccc1	348.7
amino	CC(=O)NCC(=O)CN	CC(=O)N[CH-]C(=O)CN	349.0
aminomethyl	CC(=O)NCC(=O)CCN	CC(=O)N[CH-]C(=O)CCN	349.6
vinyl	C=CCC(=O)CNC(C)=O	C=CCC(=O)[CH-]NC(C)=O	350.0
methoxy	COCC(=O)CNC(C)=O	COCC(=O)[CH-]NC(C)=O	350.3
tert-butyl	CC(=O)NCC(=O)CC(C)(C)C	CC(=O)N[CH-]C(=O)CC(C)(C)C	350.4
dimethylamino	CC(=O)NCC(=O)CN(C)C	CC(=O)N[CH-]C(=O)CN(C)C	350.4
cyclopropyl	CC(=O)NCC(=O)CC1CC1	CC(=O)N[CH-]C(=O)CC1CC1	351.2
isopropyl	CC(=O)NCC(=O)CC(C)C	CC(=O)N[CH-]C(=O)CC(C)C	351.2
ethyl	CCCC(=O)CNC(C)=O	CCCC(=O)[CH-]NC(C)=O	352.0
methyl	CCC(=O)CNC(C)=O	CCC(=O)[CH-]NC(C)=O	353.0
H	CC(=O)CNC(C)=O	CC(=O)[CH-]NC(C)=O	353.4